**Deprotonation enthalpies, calculated (isolated molecules, 298.15 K, ±2 kJ/mol)**

NC(=O)C1CN(C(=O)O)CCO1

ion formed: atom | deprotonation enthalpy (kJ/mol)
- NC(=O)C1CN(C(=O)[O-])CCO1: O | 1419
- [NH-]C(=O)C1CN(C(=O)O)CCO1: N | 1489
- NC(=O)[C-]1CN(C(=O)O)CCO1: C | 1541

NC(=O)C1CN(C2CC2)CCO1

- [NH-]C(=O)C1CN(C2CC2)CCO1: N | 1514
- NC(=O)[C-]1CN(C2CC2)CCO1: C | 1570

NC(=O)C1CN(CO)CCO1

- [NH-]C(=O)C1CN(CO)CCO1: N | 1492
- NC(=O)C1CN(C[O-])CCO1: O | 1525
- NC(=O)[C-]1CN(CO)CCO1: C | 1560

NC(=O)C1CN(Cl)CCO1

- [NH-]C(=O)C1CN(Cl)CCO1: N | 1495
- NC(=O)[C-]1CN(Cl)CCO1: C | 1530

NC(=O)C1CN(F)CCO1

- [NH-]C(=O)C1CN(F)CCO1: N | 1490
- NC(=O)[C-]1CN(F)CCO1: C | 1535

NC(=O)C1CN(N)CCO1

- [NH-]C(=O)C1CN(N)CCO1: N | 1507
- NC(=O)[C-]1CN(N)CCO1: C | 1554

NC(=O)C1CN(S)CCO1

- NC(=O)C1CN([S-])CCO1: S | 1438
- [NH-]C(=O)C1CN(S)CCO1: N | 1502
- NC(=O)[C-]1CN(S)CCO1: C | 1547

NC(=O)C1CN(c2ccccc2)CCO1

- [NH-]C(=O)C1CN(c2ccccc2)CCO1: N | 1502
- NC(=O)[C-]1CN(c2ccccc2)CCO1: C | 1547

NC(=O)C1CNCCO1

- [NH-]C(=O)C1CNCCO1: N | 1515
- NC(=O)C1C[N-]CCO1: N | 1563
- NC(=O)[C-]1CNCCO1: C | 1567

NC(=O)N1CCOC(Br)C1

- [NH-]C(=O)N1CCOC(Br)C1: N | 1476

NC(=O)N1CCOC(C(F)(F)F)C1

- [NH-]C(=O)N1CCOC(C(F)(F)F)C1: N | 1462

NC(=O)N1CCOC(C2CC2)C1

- [NH-]C(=O)N1CCOC(C2CC2)C1: N | 1491